Effects of one substituent, calculated (isolated molecules, 298.15 K, ±0.02 eV)

Bond dissociation enthalpy

substituent: molecule; product; bond dissociation enthalpy (eV)
hydroxymethyl: CC(CO)CCc1ccccc1; [CH3] + OC[CH]CCc1ccccc1; 3.863
carbamoyl: CC(CCc1ccccc1)C(N)=O; [CH3] + NC(=O)[CH]CCc1ccccc1; 3.655
fluoro: CC(F)CCc1ccccc1; [CH3] + F[CH]CCc1ccccc1; 4.023
methoxycarbonyl: COC(=O)C(C)CCc1ccccc1; COC(=O)[CH]CCc1ccccc1 + [CH3]; 3.625
nitro: CC(CCc1ccccc1)[N+](=O)[O-]; [CH3] + O=[N+]([O-])[CH]CCc1ccccc1; 3.843
dimethylamino: CC(CCc1ccccc1)N(C)C; [CH3] + CN(C)[CH]CCc1ccccc1; 3.528
chloro: CC(Cl)CCc1ccccc1; [CH3] + Cl[CH]CCc1ccccc1; 3.874
aminomethyl: CC(CN)CCc1ccccc1; [CH3] + NC[CH]CCc1ccccc1; 3.852

substituent: molecule; product; bond dissociation enthalpy (eV)
acetyl: CC(=O)N1CCOC(Cc2ccccc2)C1; CC(=O)N1C[CH]OC(Cc2ccccc2)C1 + [H]; 4.232
nitro: O=[N+]([O-])N1CCOC(Cc2ccccc2)C1; O=[N+]([O-])N1C[CH]OC(Cc2ccccc2)C1 + [H]; 4.229
trifluoromethyl: FC(F)(F)N1CCOC(Cc2ccccc2)C1; FC(F)(F)N1C[CH]OC(Cc2ccccc2)C1 + [H]; 4.232
methoxycarbonyl: COC(=O)N1CCOC(Cc2ccccc2)C1; COC(=O)N1C[CH]OC(Cc2ccccc2)C1 + [H]; 4.212
carboxy: O=C(O)N1CCOC(Cc2ccccc2)C1; O=C(O)N1C[CH]OC(Cc2ccccc2)C1 + [H]; 4.243
formyl: O=CN1CCOC(Cc2ccccc2)C1; O=CN1C[CH]OC(Cc2ccccc2)C1 + [H]; 4.237
mercapto: SN1CCOC(Cc2ccccc2)C1; SN1C[CH]OC(Cc2ccccc2)C1 + [H]; 4.208
ethynyl: C#CN1CCOC(Cc2ccccc2)C1; C#CN1C[CH]OC(Cc2ccccc2)C1 + [H]; 4.226

Proton affinity

substituent: molecule; product; proton affinity (eV)
formyl: C[Si](C)(C)CC(C=O)C(=O)O; C[Si](C)(C)CC(C=O)C(O)=[OH+]; 8.820
cyclobutyl: C[Si](C)(C)CC(C(=O)O)C1CCC1; C[Si](C)(C)CC(C(O)=[OH+])C1CCC1; 8.700
carboxy: C[Si](C)(C)CC(C(=O)O)C(=O)O; C[Si](C)(C)CC(C(=O)O)C(O)=[OH+]; 8.927
difluoromethyl: C[Si](C)(C)CC(C(=O)O)C(F)F; C[Si](C)(C)CC(C(O)=[OH+])C(F)F; 8.433
chloro: C[Si](C)(C)CC(Cl)C(=O)O; C[Si](C)(C)CC(Cl)C(O)=[OH+]; 8.434
H: C[Si](C)(C)CCC(=O)O; C[Si](C)(C)CCC(O)=[OH+]; 8.550